Conformers (computed, isolated molecules, atoms numbered as in the SMILES, hydrogens last, ±0.1 kcal/mol)

C=C[C@H]1N[C@@H](C(F)(F)F)OC[C@@H]1CCc1cccc2ccccc12

conformer	shape	relative energy (kcal/mol)
1	C1-C2-C3-N4 121°; N4-C5-C6-F7 55°; C11-C12-C13-C14 109°; C12-C13-C14-C15 63°; C13-C14-C15-C16 -103°; C2 on C3 equatorial; C6 on C5 equatorial; C13 on C12 equatorial	0.00
2	C1-C2-C3-N4 -109°; N4-C5-C6-F7 57°; C11-C12-C13-C14 -77°; C12-C13-C14-C15 179°; C13-C14-C15-C16 -100°; C2 on C3 equatorial; C6 on C5 equatorial; C13 on C12 equatorial	1.16
3	C1-C2-C3-N4 120°; N4-C5-C6-F7 56°; C11-C12-C13-C14 142°; C12-C13-C14-C15 -63°; C13-C14-C15-C16 104°; C2 on C3 equatorial; C6 on C5 equatorial; C13 on C12 equatorial	1.16
4	C1-C2-C3-N4 120°; N4-C5-C6-F7 56°; C11-C12-C13-C14 59°; C12-C13-C14-C15 62°; C13-C14-C15-C16 26°; C2 on C3 equatorial; C6 on C5 equatorial; C13 on C12 equatorial	2.01
5	C1-C2-C3-N4 -18°; N4-C5-C6-F7 -56°; C11-C12-C13-C14 62°; C12-C13-C14-C15 173°; C13-C14-C15-C16 -98°; C2 on C3 equatorial; C6 on C5 equatorial; C13 on C12 equatorial	2.34

C=C[C@H]1N[C@H](N(C)C)N[C@H]1N

conformer	shape	relative energy (kcal/mol)
1	C1-C2-C3-N4 -7°; N4-C5-N6-C7 173°; N9-C10-N11-H26 -65°	0.00
2	C1-C2-C3-N4 124°; N4-C5-N6-C7 71°; N9-C10-N11-H26 48°	0.18
3	C1-C2-C3-N4 126°; N4-C5-N6-C7 71°; N9-C10-N11-H26 -176°	0.37
4	C1-C2-C3-N4 -10°; N4-C5-N6-C7 71°; N9-C10-N11-H26 41°	0.39
5	C1-C2-C3-N4 122°; N4-C5-N6-C7 172°; N9-C10-N11-H26 -178°	0.91

C=C[C@H]1N[C@H](N(C)C)N[C@@H]1N

conformer	shape	relative energy (kcal/mol)
1	C1-C2-C3-N4 -1°; N4-C5-N6-C7 171°; N9-C10-N11-H26 75°	0.00
2	C1-C2-C3-N4 129°; N4-C5-N6-C7 56°; N9-C10-N11-H26 70°	1.73
3	C1-C2-C3-N4 124°; N4-C5-N6-C7 -62°; N9-C10-N11-H26 -170°	1.82
4	C1-C2-C3-N4 11°; N4-C5-N6-C7 175°; N9-C10-N11-H26 63°	1.82
5	C1-C2-C3-N4 3°; N4-C5-N6-C7 61°; N9-C10-N11-H26 60°	2.15

C=C[C@H]1N[C@@H](N(C)C)N[C@H]1N

conformer	shape	relative energy (kcal/mol)
1	C1-C2-C3-N4 123°; N4-C5-N6-C7 61°; N9-C10-N11-H26 -57°	0.00
2	C1-C2-C3-N4 -5°; N4-C5-N6-C7 59°; N9-C10-N11-H26 75°	0.50
3	C1-C2-C3-N4 115°; N4-C5-N6-C7 -167°; N9-C10-N11-H26 -175°	2.03
4	C1-C2-C3-N4 125°; N4-C5-N6-C7 179°; N9-C10-N11-H26 175°	3.02
5	C1-C2-C3-N4 6°; N4-C5-N6-C7 -178°; N9-C10-N11-H26 -166°	3.06